**Computed enthalpies of homolysis of CC(=O)NCC=CCBr (gas phase, 298.15 K, ±0.5 kcal/mol)**

| bond | radicals formed | enthalpy of homolysis (kcal/mol) |
| --- | --- | --- |
| C-H | CC(=O)NCC=[C]CBr + [H] | 109.4 |
| C-H | CC(=O)NC[C]=CCBr + [H] | 109.1 |
| N-H | CC(=O)[N]CC=CCBr + [H] | 108.3 |
| C-C | [CH]=CCNC(C)=O + [CH2]Br | 101.3 |
| C-H | [CH2]C(=O)NCC=CCBr + [H] | 98.5 |
| C-N | C[C]=O + [NH]CC=CCBr | 96.6 |
| C-C | [CH2]NC(C)=O + [CH]=CCBr | 95.4 |
| C-C | [CH3] + O=[C]NCC=CCBr | 88.5 |
| C-H | CC(=O)NCC=C[CH]Br + [H] | 86.5 |
| C-N | CC([NH])=O + [CH2]C=CCBr | 79.9 |
| C-H | CC(=O)N[CH]C=CCBr + [H] | 78.7 |
| C-Br | [CH2]C=CCNC(C)=O + [Br] | 56.8 |